# Computed reaction thermochemistry (gas phase, 298.15 K, ±0.6 kcal/mol)

reaction                                                                                type                                             heat of reaction (kcal/mol)
CCC(=O)NCC(C)C + water, O -> CC(C)CN + propionic acid, CCC(=O)O                         hydrolysis of the C(=O)-N bond                   6.2
CCC(=O)NCC(C)C + methane, C -> propane, CCC + CCNC(=O)CC                                exchange of groups with methane                  4.8
CCC(=O)NCC(C)C + chlorine, ClCl -> CC(C)CNC(=O)CCCl + hydrogen chloride, Cl             chlorination of a saturated carbon               -29.4
CCC(=O)NCC(C)C + chlorine, ClCl -> CC(C)CNC(=O)C(C)Cl + hydrogen chloride, Cl           chlorination of a saturated carbon               -30.6
O=C=NCC=O + water, O -> O=C=NCC(O)O                                                     hydration of the carbonyl group                  -8.4
O=C=NCC=O + methylamine, CN -> CN=CCN=C=O + water, O                                    imine formation with methylamine                 -6.1
O=C=NCC=O + methanol, CO -> COC(O)CN=C=O                                                addition of methanol to the carbonyl group       -13.2
O=C=NCC=O + hydrogen, [H][H] -> O=C=NCCO                                                hydrogenation of the C=O bond                    -18.2
CC(C=O)CC(=O)O + chlorine, ClCl -> CC(C=O)C(Cl)C(=O)O + hydrogen chloride, Cl           chlorination of a saturated carbon               -25.2
CC(C=O)CC(=O)O + hydrogen, [H][H] -> CC(CO)CC(=O)O                                      hydrogenation of the C=O bond                    -17.6
CC(C=O)CC(=O)O + methylamine, CN -> CNC(=O)CC(C)C=O + water, O                          condensation of the acid with methylamine        -7.2
CC(C=O)CC(=O)O + methanol, CO -> COC(=O)CC(C)C=O + water, O                             esterification with methanol                     -5.0
C#CC1OCOO1 + hydrogen, [H][H] -> C=CC1OCOO1                                             hydrogenation of the C#C bond to C=C             -46.6
C#CC1OCOO1 + methane, C -> acetylene, C#C + CC1OCOO1                                    exchange of groups with methane                  -2.1
C#CC1OCOO1 + chlorine, ClCl -> C#CC1OOC(Cl)O1 + hydrogen chloride, Cl                   chlorination of a saturated carbon               -32.2
C#CC1OCOO1 + chlorine, ClCl -> C#CC1(Cl)OCOO1 + hydrogen chloride, Cl                   chlorination of a saturated carbon               -28.1
C#Cc1cncc(F)c1 + hydrogen, [H][H] -> C=Cc1cncc(F)c1                                     hydrogenation of the C#C bond to C=C             -41.8
C#Cc1cncc(F)c1 + methane, C -> acetylene, C#C + Cc1cncc(F)c1                            exchange of groups with methane                  6.7
C#Cc1cncc(F)c1 + nitric acid, O[N+](=O)[O-] -> C#Cc1cnc([N+](=O)[O-])c(F)c1 + water, O  nitration of the aromatic ring with nitric acid  -22.1
C#Cc1cncc(F)c1 + chlorine, ClCl -> C#Cc1cncc(F)c1Cl + hydrogen chloride, Cl             chlorination of the aromatic ring                -25.8
C#CCC1C=C1[SiH3] + chlorine, ClCl -> C#CCC1(Cl)C=C1[SiH3] + hydrogen chloride, Cl       chlorination of a saturated carbon               -34.0
C#CCC1C=C1[SiH3] + hydrogen chloride, Cl -> C#CCC1CC1([SiH3])Cl                         addition of hydrogen chloride to the C=C bond    -32.4
C#CCC1C=C1[SiH3] + hydrogen, [H][H] -> C#CCC1CC1[SiH3]                                  hydrogenation of the C=C bond                    -49.4
C#CCC1C=C1[SiH3] + hydrogen, [H][H] -> C=CCC1C=C1[SiH3]                                 hydrogenation of the C#C bond to C=C             -39.9
C=CCC[SiH2]CF + methane, C -> ethylene, C=C + CCC[SiH2]CF                               exchange of groups with methane                  5.0
C=CCC[SiH2]CF + hydrogen, [H][H] -> CCCC[SiH2]CF                                        hydrogenation of the C=C bond                    -30.3
C=CCC[SiH2]CF + methane, C -> propene, C=CC + CC[SiH2]CF                                exchange of groups with methane                  2.7
C=CCC[SiH2]CF + water, O -> OCCCC[SiH2]CF                                               addition of water to the C=C bond                -7.8
C#CCNCC#C + methane, C -> propyne, C#CC + C#CCNC                                        exchange of groups with methane                  1.6
C#CCNCC#C + methane, C -> acetylene, C#C + C#CCNCC                                      exchange of groups with methane                  4.7
C#CCNCC#C + hydrogen, [H][H] -> C#CCNCC=C                                               hydrogenation of the C#C bond to C=C             -42.1
C#CCNCC#C + chlorine, ClCl -> C#CCNC(Cl)C#C + hydrogen chloride, Cl                     chlorination of a saturated carbon               -31.0
CS(=O)CCB(O)O + methane, C -> CB(O)O + CCS(C)=O                                         exchange of groups with methane                  6.4
CS(=O)CCB(O)O + chlorine, ClCl -> O=S(CCl)CCB(O)O + hydrogen chloride, Cl               chlorination of a saturated carbon               -23.4
CS(=O)CCB(O)O + methane, C -> CCB(O)O + dimethyl sulfoxide, CS(C)=O                     exchange of groups with methane                  9.6
CS(=O)CCB(O)O + chlorine, ClCl -> CS(=O)CC(Cl)B(O)O + hydrogen chloride, Cl             chlorination of a saturated carbon               -25.5
O=CCS(=O)(=O)O + chlorine, ClCl -> O=CC(Cl)S(=O)(=O)O + hydrogen chloride, Cl           chlorination of a saturated carbon               -21.6
O=CCS(=O)(=O)O + methane, C -> formaldehyde, C=O + CCS(=O)(=O)O                         exchange of groups with methane                  7.5
O=CCS(=O)(=O)O + methanol, CO -> COC(O)CS(=O)(=O)O                                      addition of methanol to the carbonyl group       -18.4
O=CCS(=O)(=O)O + methylamine, CN -> CN=CCS(=O)(=O)O + water, O                          imine formation with methylamine                 -9.9
CC(=O)NC#[N+][O-] + chlorine, ClCl -> O=C(CCl)NC#[N+][O-] + hydrogen chloride, Cl       chlorination of a saturated carbon               -23.5
CC(=O)NC#[N+][O-] + methane, C -> ethane, CC + O=CNC#[N+][O-]                           exchange of groups with methane                  10.5
CC(=O)NC#[N+][O-] + water, O -> acetic acid, CC(=O)O + NC#[N+][O-]                      hydrolysis of the C(=O)-N bond                   -0.1
O=C1CCCCC1CO + methylamine, CN -> CN=C1CCCCC1CO + water, O                              imine formation with methylamine                 -1.1
O=C1CCCCC1CO + methane, C -> CC1CCCCC1=O + methanol, CO                                 exchange of groups with methane                  7.6
O=C1CCCCC1CO + methanol, CO -> COC1(O)CCCCC1CO                                          addition of methanol to the carbonyl group       -10.1
O=C1CCCCC1CO -> C=C1CCCCC1=O + water, O                                                 loss of water                                    10.5